## Vibrations (computed, gas phase, harmonic)

### O=C(N[C@@H]1C[C@@H]2CCC[C@H]2N1)c1ccnnc1, C12H16N4O

Frequencies (harmonic, cm-1): 22, 30, 54, 74, 99, 120, 152, 207, 213, 261, 298, 345, 376, 385, 430, 473, 496, 508, 564, 588, 620, 665, 680, 724, 744, 765, 775, 807, 862, 863, 891, 894, 905, 945, 952, 968, 993, 998, 1007, 1014, 1031, 1071, 1079, 1105, 1113, 1136, 1151, 1157, 1168, 1174, 1179, 1200, 1250, 1257, 1271, 1280, 1289, 1307, 1315, 1317, 1329, 1341, 1374, 1376, 1379, 1389, 1407, 1464, 1484, 1493, 1497, 1505, 1521, 1527, 1592, 1634, 1726, 2980, 2996, 3042, 3051, 3060, 3064, 3071, 3102, 3113, 3125, 3140, 3181, 3196, 3218, 3523, 3630
Zero-point energy: 731 kJ/mol
Entropy at 298.15 K (vibrations below 60 cm^-1 counted as 60): 507.5 J/(mol K)
Rotational constants (GHz): 1.362, 0.193, 0.182

### O=C(N[C@@H]1C[C@H]2CCC[C@@H]2N1)c1ccnnc1, C12H16N4O

Frequencies (harmonic, cm-1): 25, 29, 54, 67, 102, 127, 154, 211, 218, 272, 310, 350, 375, 386, 427, 473, 490, 521, 531, 603, 610, 665, 670, 712, 744, 765, 775, 838, 852, 868, 891, 893, 918, 948, 951, 968, 993, 1004, 1009, 1014, 1023, 1058, 1071, 1087, 1110, 1144, 1155, 1160, 1168, 1174, 1186, 1193, 1233, 1253, 1270, 1278, 1291, 1304, 1316, 1318, 1329, 1342, 1374, 1376, 1387, 1409, 1425, 1446, 1484, 1493, 1497, 1506, 1522, 1529, 1592, 1634, 1726, 2942, 3004, 3050, 3052, 3057, 3071, 3071, 3100, 3111, 3125, 3133, 3178, 3196, 3218, 3567, 3637
Zero-point energy: 731 kJ/mol
Entropy at 298.15 K (vibrations below 60 cm^-1 counted as 60): 506.8 J/(mol K)
Rotational constants (GHz): 1.234, 0.201, 0.188